**Conformers, calculated (isolated molecules, atoms numbered as in the SMILES, hydrogens last, ±0.004 eV)**

C=C[C@H]1[C@H](OC(F)(F)F)CCC[C@H]1C=O

conformer: shape | ΔE (eV)
- 1: C1-C2-C3-C4 112°; C3-C4-O5-C6 105°; C4-O5-C6-F7 -178°; C12-C13-C14-O15 -4°; C2 on C3 axial; O5 on C4 axial; C14 on C13 equatorial | 0.000
- 2: C1-C2-C3-C4 112°; C3-C4-O5-C6 172°; C4-O5-C6-F7 -41°; C12-C13-C14-O15 -4°; C2 on C3 axial; O5 on C4 axial; C14 on C13 equatorial | 0.040
- 3: C1-C2-C3-C4 119°; C3-C4-O5-C6 108°; C4-O5-C6-F7 -178°; C12-C13-C14-O15 149°; C2 on C3 axial; O5 on C4 axial; C14 on C13 equatorial | 0.052
- 4: C1-C2-C3-C4 -129°; C3-C4-O5-C6 67°; C4-O5-C6-F7 38°; C12-C13-C14-O15 -8°; C2 on C3 axial; O5 on C4 axial; C14 on C13 equatorial | 0.078
- 5: C1-C2-C3-C4 10°; C3-C4-O5-C6 67°; C4-O5-C6-F7 37°; C12-C13-C14-O15 139°; C2 on C3 axial; O5 on C4 axial; C14 on C13 equatorial | 0.107

CSCC=C=CCl

- 1: C1-S2-C3-C4 -68°; S2-C3-C4-C5 108° | 0.000
- 2: C1-S2-C3-C4 -70°; S2-C3-C4-C5 -114° | 0.097
- 3: C1-S2-C3-C4 -170°; S2-C3-C4-C5 -116° | 0.097